**Calculated reaction enthalpies from bond strengths (isolated molecules, 298.15 K, bond dissociation enthalpies in kJ/mol, from a machine-learned potential, ±2 kJ/mol)**

CSC(=O)CC1CO1 + hydrogen sulfide (S) -> CSC(=O)CS + ethylene oxide (C1CO1); broken C-C in CSC(=O)CC1CO1 378.0, S-H in hydrogen sulfide (S) 380.5; formed C-S in CSC(=O)CS 285.8, C-H in ethylene oxide (C1CO1) 434.8; ΔH 758.5 - 720.6 = 37.9 kJ/mol